## Enthalpies of homolysis, computed (isolated molecules, 298.15 K, ±0.5 kcal/mol)

### O=[N+]([O-])CN=CCCc1ccccc1

bond	radicals formed	enthalpy of homolysis (kcal/mol)
C-H	O=[N+]([O-])CN=CCCc1cc[c]cc1 + [H] (hydrogen atom)	112.9
C-H	O=[N+]([O-])CN=CCCc1c[c]ccc1 + [H] (hydrogen atom)	112.5
C-H	O=[N+]([O-])CN=CCCc1[c]cccc1 + [H] (hydrogen atom)	112.4
C-C	[CH2]CC=NC[N+](=O)[O-] + [c]1ccccc1 (phenyl radical)	104.0
C-H	O=[N+]([O-])CN=[C]CCc1ccccc1 + [H] (hydrogen atom)	98.1
C-C	[CH]=NC[N+](=O)[O-] + [CH2]Cc1ccccc1	93.9
C-H	O=[N+]([O-])CN=C[CH]Cc1ccccc1 + [H] (hydrogen atom)	89.0
C-H	O=[N+]([O-])CN=CC[CH]c1ccccc1 + [H] (hydrogen atom)	88.1
C-H	O=[N+]([O-])[CH]N=CCCc1ccccc1 + [H] (hydrogen atom)	87.4
C-N	[CH2][N+](=O)[O-] + [N]=CCCc1ccccc1	74.5
C-C	[CH2]C=NC[N+](=O)[O-] + [CH2]c1ccccc1 (benzyl radical)	68.1
C-N	O=[N+][O-] + [CH2]N=CCCc1ccccc1	48.9

### N#CCC(O)CS

bond	radicals formed	enthalpy of homolysis (kcal/mol)
C-C	[C]#N + [CH2]C(O)CS	121.6
O-H	N#CCC([O])CS + [H] (hydrogen atom)	109.0
C-O	N#CC[CH]CS + [OH] (hydroxyl radical)	96.8
C-H	N#CCC(O)[CH]S + [H] (hydrogen atom)	95.0
C-H	N#CC[C](O)CS + [H] (hydrogen atom)	94.5
C-H	N#C[CH]C(O)CS + [H] (hydrogen atom)	94.3
S-H	N#CCC(O)C[S] + [H] (hydrogen atom)	87.6
C-C	N#CC[CH]O + [CH2]S	83.3
C-C	[CH2]C#N + O[CH]CS	79.5
C-S	[CH2]C(O)CC#N + [SH] (sulfanyl radical)	77.0

### CC=NC(=O)CC1CO1

bond	radicals formed	enthalpy of homolysis (kcal/mol)
C-H	CC=NC(=O)CC1[CH]O1 + [H] (hydrogen atom)	104.0
C-H	CC=NC(=O)C[C]1CO1 + [H] (hydrogen atom)	102.3
C-H	C[C]=NC(=O)CC1CO1 + [H] (hydrogen atom)	98.6
C-C	[CH3] (methyl radical) + [CH]=NC(=O)CC1CO1	93.8
C-H	CC=NC(=O)[CH]C1CO1 + [H] (hydrogen atom)	91.2
C-H	[CH2]C=NC(=O)CC1CO1 + [H] (hydrogen atom)	91.0
C-C	[CH2]C(=O)N=CC + [CH]1CO1	90.5
C-N	CC=[N] + O=[C]CC1CO1	77.2
C-C	CC=N[C]=O + [CH2]C1CO1	70.4

### N#CCCC1CCC1

bond	radicals formed	enthalpy of homolysis (kcal/mol)
C-C	[C]#N + [CH2]CC1CCC1	121.7
C-H	N#CCCC1[CH]CC1 + [H] (hydrogen atom)	100.6
C-H	N#CCCC1C[CH]C1 + [H] (hydrogen atom)	100.2
C-H	N#CC[CH]C1CCC1 + [H] (hydrogen atom)	100.0
C-H	N#CCC[C]1CCC1 + [H] (hydrogen atom)	99.0
C-H	N#C[CH]CC1CCC1 + [H] (hydrogen atom)	93.1
C-C	[CH2]CC#N + [CH]1CCC1	92.2
C-C	[CH2]C#N + [CH2]C1CCC1	83.0

### CC(=O)OC1COC(CO)C1

bond	radicals formed	enthalpy of homolysis (kcal/mol)
O-H	CC(=O)OC1COC(C[O])C1 + [H] (hydrogen atom)	107.5
C-O	C[C]=O (acetyl radical) + [O]C1COC(CO)C1	100.6
C-H	CC(=O)O[C]1COC(CO)C1 + [H] (hydrogen atom)	100.0
C-H	CC(=O)OC1[CH]C(CO)OC1 + [H] (hydrogen atom)	99.6
C-H	[CH2]C(=O)OC1COC(CO)C1 + [H] (hydrogen atom)	98.9
C-O	[CH2]C1CC(OC(C)=O)CO1 + [OH] (hydroxyl radical)	97.1
C-H	CC(=O)OC1COC([CH]O)C1 + [H] (hydrogen atom)	95.5
C-C	[CH3] (methyl radical) + O=[C]OC1COC(CO)C1	94.8
C-H	CC(=O)OC1CO[C](CO)C1 + [H] (hydrogen atom)	94.6
C-H	CC(=O)OC1[CH]OC(CO)C1 + [H] (hydrogen atom)	93.5
C-O	CC([O])=O + OCC1C[CH]CO1	89.3
C-C	CC(=O)OC1C[CH]OC1 + [CH2]O	85.5

### CN(C)c1cccc2cc(CO)[nH]c12

bond	radicals formed	enthalpy of homolysis (kcal/mol)
C-H	CN(C)c1cccc2[c]c(CO)[nH]c12 + [H] (hydrogen atom)	119.7
C-H	CN(C)c1cc[c]c2cc(CO)[nH]c12 + [H] (hydrogen atom)	113.4
C-H	CN(C)c1[c]ccc2cc(CO)[nH]c12 + [H] (hydrogen atom)	112.7
C-H	CN(C)c1c[c]cc2cc(CO)[nH]c12 + [H] (hydrogen atom)	112.6
C-C	CN(C)c1cccc2c[c][nH]c12 + [CH2]O	107.5
O-H	CN(C)c1cccc2cc(C[O])[nH]c12 + [H] (hydrogen atom)	105.4
C-N	C[N]C + OCc1cc2ccc[c]c2[nH]1	95.2
C-H	[CH2]N(C)c1cccc2cc(CO)[nH]c12 + [H] (hydrogen atom)	92.2
N-H	CN(C)c1cccc2c1[N]C(CO)=C2 + [H] (hydrogen atom)	89.6
C-H	CN(C)c1cccc2cc([CH]O)[nH]c12 + [H] (hydrogen atom)	82.7
C-O	[CH2]c1cc2cccc(N(C)C)c2[nH]1 + [OH] (hydroxyl radical)	79.1
C-N	[CH3] (methyl radical) + C[N]c1cccc2cc(CO)[nH]c12	64.9